Tautomeric equilibria, computed (isolated molecules, 298.15 K, ±0.5 kcal/mol):

tautomer A: tautomer B; ΔH (A to B) (kcal/mol); ΔG (A to B) (kcal/mol)
- COC(O)=CC(N)(O)CF: COC(=O)CC(N)(O)CF; -21.7; -21.9